Conformers (computed, isolated molecules, atoms numbered as in the SMILES, hydrogens last, ±0.1 kcal/mol)

OCOCc1ccccc1:

conformer,shape,energy above the lowest (kcal/mol)
1,H11-O1-C2-O3 64°; O1-C2-O3-C4 67°; C2-O3-C4-C5 68°; O3-C4-C5-C6 55°,0.00
2,H11-O1-C2-O3 -64°; O1-C2-O3-C4 -68°; C2-O3-C4-C5 -178°; O3-C4-C5-C6 -141°,0.71
3,H11-O1-C2-O3 -59°; O1-C2-O3-C4 -61°; C2-O3-C4-C5 99°; O3-C4-C5-C6 70°,1.51
4,H11-O1-C2-O3 -69°; O1-C2-O3-C4 88°; C2-O3-C4-C5 -68°; O3-C4-C5-C6 118°,1.57
5,H11-O1-C2-O3 95°; O1-C2-O3-C4 -58°; C2-O3-C4-C5 -56°; O3-C4-C5-C6 123°,1.76

CC(=O)N/C=N/OC(=O)C[Si](C)(C)C:

conformer,shape,energy above the lowest (kcal/mol)
1,C1-C2-N4-C5 179°; C2-N4-C5-N6 -179°; C5-N6-O7-C8 178°; N6-O7-C8-O9 -4°; O7-C8-C10-Si11 -96°,0.00
2,C1-C2-N4-C5 -178°; C2-N4-C5-N6 180°; C5-N6-O7-C8 -176°; N6-O7-C8-O9 4°; O7-C8-C10-Si11 96°,0.04
3,C1-C2-N4-C5 178°; C2-N4-C5-N6 -179°; C5-N6-O7-C8 -176°; N6-O7-C8-O9 -179°; O7-C8-C10-Si11 92°,1.18
4,C1-C2-N4-C5 178°; C2-N4-C5-N6 180°; C5-N6-O7-C8 178°; N6-O7-C8-O9 175°; O7-C8-C10-Si11 80°,1.63

CS(=O)(=O)C[C@@H](O)c1ccco1:

conformer,shape,energy above the lowest (kcal/mol)
1,C1-S2-C5-C6 -78°; S2-C5-C6-O7 -63°; C5-C6-O7-H19 49°; C5-C6-C8-C9 -125°; hydrogen bond O7-H···O4 1.93 Å,0.00
2,C1-S2-C5-C6 76°; S2-C5-C6-O7 70°; C5-C6-O7-H19 -54°; C5-C6-C8-C9 -114°; hydrogen bond O7-H···O3 1.98 Å,1.31
3,C1-S2-C5-C6 -77°; S2-C5-C6-O7 70°; C5-C6-O7-H19 176°; C5-C6-C8-C9 130°,2.08
4,C1-S2-C5-C6 80°; S2-C5-C6-O7 171°; C5-C6-O7-H19 176°; C5-C6-C8-C9 124°,2.53
5,C1-S2-C5-C6 160°; S2-C5-C6-O7 -68°; C5-C6-O7-H19 54°; C5-C6-C8-C9 -124°; hydrogen bond O7-H···O3 1.97 Å,3.04

C=CCCC(=O)CCC(=O)O:

conformer,shape,energy above the lowest (kcal/mol)
1,C1-C2-C3-C4 118°; C2-C3-C4-C5 179°; C3-C4-C5-O6 3°; C4-C5-C7-C8 -148°; C5-C7-C8-C9 65°,0.00
2,C1-C2-C3-C4 -1°; C2-C3-C4-C5 178°; C3-C4-C5-O6 -9°; C4-C5-C7-C8 154°; C5-C7-C8-C9 -66°,0.06
3,C1-C2-C3-C4 0°; C2-C3-C4-C5 179°; C3-C4-C5-O6 -5°; C4-C5-C7-C8 149°; C5-C7-C8-C9 -66°,0.07
4,C1-C2-C3-C4 -123°; C2-C3-C4-C5 60°; C3-C4-C5-O6 -126°; C4-C5-C7-C8 156°; C5-C7-C8-C9 -66°,0.56
5,C1-C2-C3-C4 -118°; C2-C3-C4-C5 -176°; C3-C4-C5-O6 122°; C4-C5-C7-C8 -160°; C5-C7-C8-C9 66°,1.28

N=C(CCO)OC[SiH3]:

conformer,shape,energy above the lowest (kcal/mol)
1,N1-C2-C3-C4 -12°; C2-C3-C4-O5 63°; C3-C4-O5-H14 -62°; N1-C2-O6-C7 -2°; C2-O6-C7-Si8 -179°; hydrogen bond O5-H···N1 2.08 Å,0.00
2,N1-C2-C3-C4 92°; C2-C3-C4-O5 -64°; C3-C4-O5-H14 63°; N1-C2-O6-C7 0°; C2-O6-C7-Si8 177°,1.23
3,N1-C2-C3-C4 -125°; C2-C3-C4-O5 -74°; C3-C4-O5-H14 52°; N1-C2-O6-C7 0°; C2-O6-C7-Si8 85°,1.54
4,N1-C2-C3-C4 -12°; C2-C3-C4-O5 63°; C3-C4-O5-H14 -62°; N1-C2-O6-C7 -1°; C2-O6-C7-Si8 -81°; hydrogen bond O5-H···N1 2.08 Å,1.60
5,N1-C2-C3-C4 -24°; C2-C3-C4-O5 68°; C3-C4-O5-H14 178°; N1-C2-O6-C7 -3°; C2-O6-C7-Si8 -180°; hydrogen bond N1-H···O5 2.20 Å,1.90

FC(F)[C@@]1(Br)CCc2[nH]ncc2C1:

conformer,shape,energy above the lowest (kcal/mol)
1,F1-C2-C4-Br5 -174°,0.00
2,F1-C2-C4-Br5 62°,1.13
3,F1-C2-C4-Br5 55°,1.65
4,F1-C2-C4-Br5 -177°,3.08